# Calculated vibrations (gas phase, harmonic)

## COC(=O)c1cc2ccc(CO)cc2o1, C11H10O4

Vibrational wavenumbers, cm⁻¹: 33, 54, 68, 98, 127, 153, 175, 226, 264, 282, 304, 315, 346, 381, 421, 444, 525, 569, 607, 618, 672, 759, 770, 780, 799, 831, 848, 868, 884, 934, 964, 978, 989, 1023, 1072, 1121, 1143, 1166, 1186, 1204, 1210, 1229, 1265, 1298, 1329, 1354, 1363, 1394, 1421, 1465, 1480, 1497, 1508, 1514, 1529, 1613, 1636, 1670, 1778, 3028, 3068, 3095, 3150, 3186, 3189, 3200, 3205, 3272, 3833
Zero-point energy: 5.256 eV
Entropy at 298.15 K (vibrations below 60 cm^-1 counted as 60): 483.4 J/(mol K)
Rotational constants (GHz): 1.961, 0.263, 0.235

## COC(=O)c1cc2ccc(N)cc2o1, C10H9NO3

Vibrational wavenumbers, cm⁻¹: 54, 69, 102, 139, 160, 198, 271, 272, 285, 320, 339, 351, 420, 438, 500, 559, 598, 604, 629, 658, 754, 772, 775, 809, 817, 846, 853, 865, 936, 957, 974, 1023, 1106, 1123, 1150, 1186, 1191, 1210, 1231, 1264, 1329, 1341, 1362, 1396, 1476, 1484, 1496, 1508, 1542, 1619, 1640, 1663, 1682, 1773, 3067, 3149, 3178, 3183, 3202, 3203, 3270, 3570, 3673
Zero-point energy: 4.811 eV
Entropy at 298.15 K (vibrations below 60 cm^-1 counted as 60): 453.5 J/(mol K)
Rotational constants (GHz): 2.191, 0.342, 0.297